Electron affinities of radicals, computed (gas phase, 298.15 K, machine-learned potential, ±0.02 eV)

radical          anion             electron affinity (eV)
[NH]C(=O)COCC=O  [NH-]C(=O)COCC=O  3.368
NC(=O)[CH]OCC=O  NC(=O)[CH-]OCC=O  1.608
NC(=O)CO[CH]C=O  NC(=O)CO[CH-]C=O  2.371